# Reaction energies (computed, gas phase, 298.15 K, ±3 kJ/mol)

reaction: heat of reaction (kJ/mol)
- CCC1CCN(N)CC1 + ClCl -> CCC1CCN(N)CC1Cl + Cl: -131
- CCC1CCN(NC(C)=O)CC1 + ClCl -> CCC1CCN(NC(=O)CCl)CC1 + Cl: -101
- CCC1CCN(O)CC1 + C -> CC + CC1CCN(O)CC1: 9
- CCC1CCN(OC(C)=O)CC1 + ClCl -> CCC1CCN(OC(C)=O)CC1Cl + Cl: -128
- CCC1CCN(S(C)(=O)=O)CC1 + ClCl -> CCC1CCN(S(C)(=O)=O)C(Cl)C1 + Cl: -143
- CCC1CCN(S)CC1 + ClCl -> CC(Cl)C1CCN(S)CC1 + Cl: -131
- CCC1CCN([N+](=O)[O-])CC1 + ClCl -> CCC1(Cl)CCN([N+](=O)[O-])CC1 + Cl: -138
- CCC1CCN(c2ccccc2)CC1 + ClCl -> CCC1(Cl)CCN(c2ccccc2)CC1 + Cl: -141
- CCN1CCC(Br)CC1 + N -> CCN1CCC(N)CC1 + Br: 22
- CCN1CCC(C(=O)OC)CC1 + C -> CC + COC(=O)C1CCN(C)CC1: 27
- CCN1CCC(C(C)(C)C)CC1 + ClCl -> CCN1CCC(Cl)(C(C)(C)C)CC1 + Cl: -133
- CCN1CCC(C(F)(F)F)CC1 + C -> CCN1CCC(C)CC1 + FC(F)F: 41